Vibrations (computed, gas phase, harmonic):

**C=C[C@@H](C)N/C=C\CF, C7H12FN**

Harmonic vibrations (cm^-1): 40, 65, 81, 114, 128, 218, 247, 305, 335, 341, 425, 488, 562, 618, 684, 698, 743, 854, 946, 949, 965, 975, 996, 1004, 1022, 1065, 1104, 1179, 1193, 1220, 1275, 1301, 1310, 1346, 1349, 1392, 1412, 1434, 1461, 1493, 1505, 1515, 1520, 1695, 1705, 2982, 3038, 3046, 3114, 3125, 3136, 3141, 3154, 3184, 3222, 3237, 3586
Zero-point energy: 474 kJ/mol
Entropy at 298.15 K (vibrations below 60 cm^-1 counted as 60): 424.0 J/(mol K)
Rotational constants (GHz): 3.011, 0.806, 0.669

**C=C[C@@H](C)N/C=C\c1ccc(N)cc1, C12H16N2**

Harmonic vibrations (cm^-1): 28, 37, 66, 85, 116, 143, 182, 239, 245, 265, 290, 333, 340, 388, 400, 418, 463, 489, 524, 552, 639, 651, 662, 683, 722, 745, 755, 792, 833, 841, 858, 869, 944, 959, 961, 978, 986, 1005, 1023, 1033, 1080, 1096, 1146, 1151, 1172, 1200, 1215, 1229, 1294, 1304, 1310, 1332, 1346, 1349, 1357, 1410, 1422, 1453, 1464, 1490, 1504, 1511, 1560, 1623, 1656, 1673, 1694, 1701, 2976, 3037, 3112, 3134, 3141, 3154, 3166, 3167, 3172, 3183, 3190, 3191, 3236, 3545, 3561, 3662
Zero-point energy: 675 kJ/mol
Entropy at 298.15 K (vibrations below 60 cm^-1 counted as 60): 494.9 J/(mol K)
Rotational constants (GHz): 1.808, 0.272, 0.246

**C=CC(C=C)N/C=C/Br, C7H10BrN**

Harmonic vibrations (cm^-1): 50, 83, 95, 116, 152, 220, 236, 290, 316, 358, 402, 484, 566, 628, 668, 704, 740, 829, 901, 949, 953, 954, 987, 1016, 1019, 1027, 1124, 1168, 1225, 1253, 1296, 1313, 1320, 1340, 1364, 1439, 1460, 1506, 1681, 1691, 1696, 2968, 3146, 3152, 3158, 3164, 3192, 3241, 3247, 3250, 3608
Zero-point energy: 405 kJ/mol
Entropy at 298.15 K (vibrations below 60 cm^-1 counted as 60): 430.6 J/(mol K)
Rotational constants (GHz): 2.493, 0.416, 0.383

**C=CC(C=C)N/C=C\Br, C7H10BrN**

Harmonic vibrations (cm^-1): 38, 56, 96, 115, 133, 241, 268, 308, 371, 427, 491, 538, 585, 626, 654, 679, 699, 764, 904, 917, 952, 956, 991, 1023, 1027, 1036, 1107, 1128, 1205, 1261, 1314, 1320, 1324, 1339, 1362, 1453, 1456, 1477, 1688, 1691, 1701, 3002, 3146, 3152, 3157, 3168, 3175, 3241, 3245, 3267, 3561
Zero-point energy: 406 kJ/mol
Entropy at 298.15 K (vibrations below 60 cm^-1 counted as 60): 427.9 J/(mol K)
Rotational constants (GHz): 2.138, 0.496, 0.476